## Computed interaction energies (isolated molecules, molecules kept rigid in the shapes that they have in contact, zero with the same shapes far apart, ±0.4 kJ/mol)

### fluoride ([F-]) and methyl formate (COC=O), F···H

distance (Å)	energy (kJ/mol)
1.37	-100
1.57	-125
1.77	-130
1.97	-127
2.17	-119
2.47	-104
2.77	-89
3.27	-69
3.77	-53
4.77	-35
5.77	-24
7.77	-13

### methane (C) and carbon dioxide (O=C=O), C···C

distance (Å)	energy (kJ/mol)
2.95	0
3.15	-3
3.35	-4
3.55	-4
3.75	-3
4.05	-2
4.35	-1
4.85	-1
5.35	0
6.35	0
7.35	0
9.35	0

### N#CC/C=C/P and toluene (Cc1ccccc1), P···C

distance (Å)	energy (kJ/mol)
3.55	-18
3.75	-27
3.95	-29
4.15	-28
4.35	-25
4.65	-20
4.95	-16
5.45	-10
5.95	-7
6.95	-3
7.95	-2
9.95	0

### hydrogen fluoride (F) and N-methylacetamide (CNC(C)=O), H···O

distance (Å)	energy (kJ/mol)
1.21	-9
1.41	-50
1.61	-58
1.81	-54
2.01	-46
2.31	-35
2.61	-25
3.11	-15
3.61	-10
4.61	-5
5.61	-2
7.61	-1

### OCC(F)CO and fluoroform (FC(F)F), O···C

distance (Å)	energy (kJ/mol)
2.65	-5
2.85	-14
3.05	-16
3.25	-15
3.45	-13
3.75	-10
4.05	-7
4.55	-5
5.05	-3
6.05	-1
7.05	-1
9.05	0

### NCC(F)F and chloromethane (CCl), C···Cl

distance (Å)	energy (kJ/mol)
3.31	-8
3.51	-14
3.71	-16
3.91	-15
4.11	-13
4.41	-10
4.71	-8
5.21	-5
5.71	-3
6.71	-1
7.71	-1
9.71	0